**Geometry of OB(O)[C@]1(Oc2ccc3cnccc3c2)CC[C@H]2CCCC[C@@H]21, C18H22BNO3, computed (isolated molecules, Å, at the energy minimum)**

45
OB(O)[C@]1(Oc2ccc3cnccc3c2)CC[C@H]2CCCC[C@@H]21 C18H22BNO3
H -3.3699 -2.5390 -3.5522
H 2.1141 0.8643 -1.1646
H -2.2898 0.0189 2.3825
C -0.0056 -1.0795 -4.5808
C -1.6628 -2.2430 -1.4673
N -2.2334 -1.8407 -5.1023
H 2.8960 1.5251 2.5020
C 0.8074 -1.1480 -2.2270
C -0.1873 -1.3720 -3.2088
C 0.5498 -1.4436 -0.9113
H 2.9263 1.6208 0.1813
H -1.0790 3.5707 1.7642
H -0.8432 -2.2693 0.5094
C -1.5585 1.9166 3.0813
O 3.2170 0.6474 2.7037
C -1.0975 2.4794 1.7352
H 0.9770 2.2644 2.1555
O 1.5191 -1.2833 0.0443
H 0.5553 0.0965 3.4902
O 3.1143 -1.5863 2.1219
C -0.6917 -2.0135 -0.5300
H 1.7765 -0.7686 -2.5185
C -1.4335 -1.9156 -2.8248
C -1.0273 -1.3216 -5.4601
H -0.8920 2.2856 3.8667
H -0.9114 -1.1012 -6.5122
H -2.5576 2.2840 3.3191
C -1.5485 0.3878 3.0986
H 1.1985 3.2512 -0.1040
C 0.2417 0.3968 1.3818
C 0.2705 1.9221 1.3852
B 2.6890 -0.3224 1.9050
H -2.6106 -2.6794 -1.1809
H 2.7022 -2.1711 1.4787
H -1.8508 0.0248 4.0814
C -2.4080 -2.1222 -3.8325
H 0.0737 2.0538 -0.7444
H -1.8061 2.1895 0.9524
C 0.8477 2.2260 0.0077
H 0.9305 -0.6651 -4.9290
H -0.5293 0.1303 0.6480
C -0.1772 -0.1774 2.7241
C 1.5972 -0.0145 0.7755
C 1.9753 1.1904 -0.1377
H -0.2079 -1.2691 2.6924

Rotational constants (GHz): 0.454, 0.161, 0.146